Bond strengths, computed (isolated molecules, 298.15 K, machine-learned potential, ±2 kJ/mol):

ClC(Cl)c1ccco1:

{"bond": "C-Cl", "radicals_formed": "chlorine atom, [Cl] + Cl[CH]c1ccco1", "bond_dissociation_enthalpy_kj_per_mol": 267.8}
{"bond": "C-C", "radicals_formed": "Cl[CH]Cl + [c]1ccco1", "bond_dissociation_enthalpy_kj_per_mol": 439.9}
{"bond": "C-H", "radicals_formed": "Cl[C](Cl)c1ccco1 + hydrogen atom, [H]", "bond_dissociation_enthalpy_kj_per_mol": 348.1}
{"bond": "C-H", "radicals_formed": "ClC(Cl)c1[c]cco1 + hydrogen atom, [H]", "bond_dissociation_enthalpy_kj_per_mol": 503.7}
{"bond": "C-H", "radicals_formed": "ClC(Cl)c1c[c]co1 + hydrogen atom, [H]", "bond_dissociation_enthalpy_kj_per_mol": 503.6}
{"bond": "C-H", "radicals_formed": "ClC(Cl)c1cc[c]o1 + hydrogen atom, [H]", "bond_dissociation_enthalpy_kj_per_mol": 503.4}

CSc1nonc1NO:

{"bond": "C-S", "radicals_formed": "methyl radical, [CH3] + ONc1nonc1[S]", "bond_dissociation_enthalpy_kj_per_mol": 299.7}
{"bond": "C-S", "radicals_formed": "C[S] + ONc1[c]non1", "bond_dissociation_enthalpy_kj_per_mol": 395.7}
{"bond": "C-N", "radicals_formed": "CSc1[c]non1 + [NH]O", "bond_dissociation_enthalpy_kj_per_mol": 380.4}
{"bond": "N-O", "radicals_formed": "CSc1nonc1[NH] + hydroxyl radical, [OH]", "bond_dissociation_enthalpy_kj_per_mol": 211.4}
{"bond": "C-H", "radicals_formed": "[CH2]Sc1nonc1NO + hydrogen atom, [H]", "bond_dissociation_enthalpy_kj_per_mol": 402.4}
{"bond": "N-H", "radicals_formed": "CSc1nonc1[N]O + hydrogen atom, [H]", "bond_dissociation_enthalpy_kj_per_mol": 329.9}
{"bond": "O-H", "radicals_formed": "CSc1nonc1N[O] + hydrogen atom, [H]", "bond_dissociation_enthalpy_kj_per_mol": 316.7}

CS(=O)(=O)C1CCN(S(C)(=O)=O)C(=O)C1:

{"bond": "C-S", "radicals_formed": "methyl radical, [CH3] + CS(=O)(=O)N1CCC([S](=O)=O)CC1=O", "bond_dissociation_enthalpy_kj_per_mol": 301.5}
{"bond": "C-S", "radicals_formed": "C[S](=O)=O + CS(=O)(=O)N1CC[CH]CC1=O", "bond_dissociation_enthalpy_kj_per_mol": 292.0}
{"bond": "N-S", "radicals_formed": "CS(=O)(=O)C1CC[N]C(=O)C1 + C[S](=O)=O", "bond_dissociation_enthalpy_kj_per_mol": 317.2}
{"bond": "C-S", "radicals_formed": "CS(=O)(=O)C1CCN([S](=O)=O)C(=O)C1 + methyl radical, [CH3]", "bond_dissociation_enthalpy_kj_per_mol": 323.8}
{"bond": "C-H", "radicals_formed": "[CH2]S(=O)(=O)C1CCN(S(C)(=O)=O)C(=O)C1 + hydrogen atom, [H]", "bond_dissociation_enthalpy_kj_per_mol": 437.9}
{"bond": "C-H", "radicals_formed": "CS(=O)(=O)[C]1CCN(S(C)(=O)=O)C(=O)C1 + hydrogen atom, [H]", "bond_dissociation_enthalpy_kj_per_mol": 414.8}
{"bond": "C-H", "radicals_formed": "CS(=O)(=O)C1[CH]CN(S(C)(=O)=O)C(=O)C1 + hydrogen atom, [H]", "bond_dissociation_enthalpy_kj_per_mol": 413.9}
{"bond": "C-H", "radicals_formed": "CS(=O)(=O)C1C[CH]N(S(C)(=O)=O)C(=O)C1 + hydrogen atom, [H]", "bond_dissociation_enthalpy_kj_per_mol": 394.1}
{"bond": "C-H", "radicals_formed": "[CH2]S(=O)(=O)N1CCC(S(C)(=O)=O)CC1=O + hydrogen atom, [H]", "bond_dissociation_enthalpy_kj_per_mol": 438.4}
{"bond": "C-H", "radicals_formed": "CS(=O)(=O)C1[CH]C(=O)N(S(C)(=O)=O)CC1 + hydrogen atom, [H]", "bond_dissociation_enthalpy_kj_per_mol": 393.5}

CC(Cc1ccccc1)OC(=O)CC(F)(F)F:

{"bond": "C-C", "radicals_formed": "methyl radical, [CH3] + O=C(CC(F)(F)F)O[CH]Cc1ccccc1", "bond_dissociation_enthalpy_kj_per_mol": 381.7}
{"bond": "C-C", "radicals_formed": "C[CH]OC(=O)CC(F)(F)F + benzyl radical, [CH2]c1ccccc1", "bond_dissociation_enthalpy_kj_per_mol": 327.1}
{"bond": "C-C", "radicals_formed": "[CH2]C(C)OC(=O)CC(F)(F)F + phenyl radical, [c]1ccccc1", "bond_dissociation_enthalpy_kj_per_mol": 436.7}
{"bond": "C-O", "radicals_formed": "C[CH]Cc1ccccc1 + [O]C(=O)CC(F)(F)F", "bond_dissociation_enthalpy_kj_per_mol": 392.9}
{"bond": "C-O", "radicals_formed": "CC([O])Cc1ccccc1 + O=[C]CC(F)(F)F", "bond_dissociation_enthalpy_kj_per_mol": 425.8}
{"bond": "C-C", "radicals_formed": "CC(Cc1ccccc1)O[C]=O + [CH2]C(F)(F)F", "bond_dissociation_enthalpy_kj_per_mol": 385.5}
{"bond": "C-C", "radicals_formed": "[CH2]C(=O)OC(C)Cc1ccccc1 + F[C](F)F", "bond_dissociation_enthalpy_kj_per_mol": 391.1}
{"bond": "C-F", "radicals_formed": "CC(Cc1ccccc1)OC(=O)C[C](F)F + fluorine atom, [F]", "bond_dissociation_enthalpy_kj_per_mol": 529.5}
{"bond": "C-H", "radicals_formed": "[CH2]C(Cc1ccccc1)OC(=O)CC(F)(F)F + hydrogen atom, [H]", "bond_dissociation_enthalpy_kj_per_mol": 431.2}
{"bond": "C-H", "radicals_formed": "C[C](Cc1ccccc1)OC(=O)CC(F)(F)F + hydrogen atom, [H]", "bond_dissociation_enthalpy_kj_per_mol": 414.0}
{"bond": "C-H", "radicals_formed": "CC([CH]c1ccccc1)OC(=O)CC(F)(F)F + hydrogen atom, [H]", "bond_dissociation_enthalpy_kj_per_mol": 376.6}
{"bond": "C-H", "radicals_formed": "CC(Cc1[c]cccc1)OC(=O)CC(F)(F)F + hydrogen atom, [H]", "bond_dissociation_enthalpy_kj_per_mol": 470.9}
{"bond": "C-H", "radicals_formed": "CC(Cc1c[c]ccc1)OC(=O)CC(F)(F)F + hydrogen atom, [H]", "bond_dissociation_enthalpy_kj_per_mol": 471.4}
{"bond": "C-H", "radicals_formed": "CC(Cc1cc[c]cc1)OC(=O)CC(F)(F)F + hydrogen atom, [H]", "bond_dissociation_enthalpy_kj_per_mol": 472.7}
{"bond": "C-H", "radicals_formed": "CC(Cc1ccccc1)OC(=O)[CH]C(F)(F)F + hydrogen atom, [H]", "bond_dissociation_enthalpy_kj_per_mol": 418.3}

N#CC(C=O)CC=O:

{"bond": "C-C", "radicals_formed": "[C]#N + O=C[CH]CC=O", "bond_dissociation_enthalpy_kj_per_mol": 450.8}
{"bond": "C-C", "radicals_formed": "N#C[CH]CC=O + formyl radical, [CH]=O", "bond_dissociation_enthalpy_kj_per_mol": 306.5}
{"bond": "C-C", "radicals_formed": "N#C[CH]C=O + [CH2]C=O", "bond_dissociation_enthalpy_kj_per_mol": 296.2}
{"bond": "C-C", "radicals_formed": "[CH2]C(C#N)C=O + formyl radical, [CH]=O", "bond_dissociation_enthalpy_kj_per_mol": 356.5}
{"bond": "C-H", "radicals_formed": "N#C[C](C=O)CC=O + hydrogen atom, [H]", "bond_dissociation_enthalpy_kj_per_mol": 361.0}
{"bond": "C-H", "radicals_formed": "N#CC([C]=O)CC=O + hydrogen atom, [H]", "bond_dissociation_enthalpy_kj_per_mol": 385.5}
{"bond": "C-H", "radicals_formed": "N#CC([CH]C=O)C=O + hydrogen atom, [H]", "bond_dissociation_enthalpy_kj_per_mol": 395.3}
{"bond": "C-H", "radicals_formed": "N#CC(C=O)C[C]=O + hydrogen atom, [H]", "bond_dissociation_enthalpy_kj_per_mol": 380.8}

CC(=O)OCC1CCC1:

{"bond": "C-C", "radicals_formed": "methyl radical, [CH3] + O=[C]OCC1CCC1", "bond_dissociation_enthalpy_kj_per_mol": 392.7}
{"bond": "C-O", "radicals_formed": "acetyl radical, C[C]=O + [O]CC1CCC1", "bond_dissociation_enthalpy_kj_per_mol": 415.9}
{"bond": "C-O", "radicals_formed": "CC([O])=O + [CH2]C1CCC1", "bond_dissociation_enthalpy_kj_per_mol": 369.0}
{"bond": "C-C", "radicals_formed": "[CH2]OC(C)=O + [CH]1CCC1", "bond_dissociation_enthalpy_kj_per_mol": 378.0}
{"bond": "C-H", "radicals_formed": "[CH2]C(=O)OCC1CCC1 + hydrogen atom, [H]", "bond_dissociation_enthalpy_kj_per_mol": 411.8}
{"bond": "C-H", "radicals_formed": "CC(=O)O[CH]C1CCC1 + hydrogen atom, [H]", "bond_dissociation_enthalpy_kj_per_mol": 404.4}
{"bond": "C-H", "radicals_formed": "CC(=O)OC[C]1CCC1 + hydrogen atom, [H]", "bond_dissociation_enthalpy_kj_per_mol": 414.9}
{"bond": "C-H", "radicals_formed": "CC(=O)OCC1[CH]CC1 + hydrogen atom, [H]", "bond_dissociation_enthalpy_kj_per_mol": 420.1}
{"bond": "C-H", "radicals_formed": "CC(=O)OCC1C[CH]C1 + hydrogen atom, [H]", "bond_dissociation_enthalpy_kj_per_mol": 417.6}

C#CC(N)C(=O)NCS(C)(=O)=O:

{"bond": "C-C", "radicals_formed": "[C]#C + CS(=O)(=O)CNC(=O)[CH]N", "bond_dissociation_enthalpy_kj_per_mol": 451.9}
{"bond": "C-N", "radicals_formed": "C#C[CH]C(=O)NCS(C)(=O)=O + amino radical, [NH2]", "bond_dissociation_enthalpy_kj_per_mol": 297.0}
{"bond": "C-C", "radicals_formed": "C#C[CH]N + CS(=O)(=O)CN[C]=O", "bond_dissociation_enthalpy_kj_per_mol": 298.7}
{"bond": "C-N", "radicals_formed": "C#CC(N)[C]=O + CS(=O)(=O)C[NH]", "bond_dissociation_enthalpy_kj_per_mol": 421.0}
{"bond": "C-N", "radicals_formed": "C#CC(N)C([NH])=O + [CH2]S(C)(=O)=O", "bond_dissociation_enthalpy_kj_per_mol": 424.0}
{"bond": "C-S", "radicals_formed": "C#CC(N)C(=O)N[CH2] + C[S](=O)=O", "bond_dissociation_enthalpy_kj_per_mol": 276.5}
{"bond": "C-S", "radicals_formed": "C#CC(N)C(=O)NC[S](=O)=O + methyl radical, [CH3]", "bond_dissociation_enthalpy_kj_per_mol": 302.7}
{"bond": "C-H", "radicals_formed": "[C]#CC(N)C(=O)NCS(C)(=O)=O + hydrogen atom, [H]", "bond_dissociation_enthalpy_kj_per_mol": 559.4}
{"bond": "C-H", "radicals_formed": "C#C[C](N)C(=O)NCS(C)(=O)=O + hydrogen atom, [H]", "bond_dissociation_enthalpy_kj_per_mol": 298.7}
{"bond": "N-H", "radicals_formed": "C#CC([NH])C(=O)NCS(C)(=O)=O + hydrogen atom, [H]", "bond_dissociation_enthalpy_kj_per_mol": 427.5}
{"bond": "N-H", "radicals_formed": "C#CC(N)C(=O)[N]CS(C)(=O)=O + hydrogen atom, [H]", "bond_dissociation_enthalpy_kj_per_mol": 473.5}
{"bond": "C-H", "radicals_formed": "C#CC(N)C(=O)N[CH]S(C)(=O)=O + hydrogen atom, [H]", "bond_dissociation_enthalpy_kj_per_mol": 393.1}
{"bond": "C-H", "radicals_formed": "C#CC(N)C(=O)NCS([CH2])(=O)=O + hydrogen atom, [H]", "bond_dissociation_enthalpy_kj_per_mol": 436.4}